A relaxed molecule, calculated positions (Å). Atoms in the order of the SMILES, hydrogens last

C1: at (2.766, -2.112, -1.119)
C2: at (1.596, -1.258, -0.719)
C3: at (1.757, -0.202, 0.181)
C4: at (0.676, 0.569, 0.582)
C5: at (-0.603, 0.304, 0.091)
C6: at (-1.779, 1.150, 0.509)
C7: at (-1.709, 2.562, -0.043)
N8: at (-1.867, 1.287, 1.989)
N9: at (-1.893, 0.208, 2.586)
N10: at (-1.916, -0.725, 3.231)
C11: at (-0.769, -0.748, -0.803)
C12: at (0.319, -1.516, -1.207)
H13: at (2.621, -2.535, -2.112)
H14: at (3.689, -1.536, -1.123)
H15: at (2.895, -2.940, -0.421)
H16: at (2.743, 0.015, 0.572)
H17: at (0.821, 1.377, 1.287)
H18: at (-2.696, 0.670, 0.156)
H19: at (-2.574, 3.138, 0.280)
H20: at (-0.808, 3.059, 0.313)
H21: at (-1.682, 2.533, -1.131)
H22: at (-1.756, -0.972, -1.188)
H23: at (0.170, -2.329, -1.905)

Bonds of each atom but hydrogen, with their lengths:
C1: C2 1.503, H13 1.089, H14 1.088, H15 1.091
C2: C1 1.503, C3 1.397, C12 1.391
C3: C2 1.397, C4 1.387, H16 1.083
C4: C3 1.387, C5 1.395, H17 1.082
C5: C4 1.395, C6 1.508, C11 1.391
C6: C5 1.508, C7 1.518, N8 1.489, H18 1.094
C7: C6 1.518, H19 1.088, H20 1.089, H21 1.089
N8: C6 1.489, N9 1.233
N9: N8 1.233, N10 1.134
N10: N9 1.134
C11: C5 1.391, C12 1.392, H22 1.083
C12: C2 1.391, C11 1.392, H23 1.082

Double bonds: N8=N9, N9=N10
Aromatic bonds: C2:C3, C2:C12, C3:C4, C4:C5, C5:C11, C11:C12

SMILES: Cc1ccc([C@H](C)N=[N+]=[N-])cc1